## Calculated conformers (isolated molecules, atoms numbered as in the SMILES, hydrogens last, ±0.4 kJ/mol)

### C=C[C@H](c1nc(N)ns1)n1ccc([Si](C)(C)C[N+](=O)[O-])n1

{"conformer": "1", "shape": "C1-C2-C3-C4 -109°; C2-C3-C4-N5 89°; N5-C6-N7-H26 24°; C2-C3-N10-C11 -117°; C12-C13-Si14-C15 126°", "relative_energy_kj_per_mol": 0.00}
{"conformer": "2", "shape": "C1-C2-C3-C4 -111°; C2-C3-C4-N5 88°; N5-C6-N7-H26 25°; C2-C3-N10-C11 -110°; C12-C13-Si14-C15 -149°", "relative_energy_kj_per_mol": 0.31}
{"conformer": "3", "shape": "C1-C2-C3-C4 -124°; C2-C3-C4-N5 -50°; N5-C6-N7-H26 25°; C2-C3-N10-C11 69°; C12-C13-Si14-C15 -13°", "relative_energy_kj_per_mol": 5.57}
{"conformer": "4", "shape": "C1-C2-C3-C4 -123°; C2-C3-C4-N5 -56°; N5-C6-N7-H26 -24°; C2-C3-N10-C11 63°; C12-C13-Si14-C15 -16°", "relative_energy_kj_per_mol": 5.80}
{"conformer": "5", "shape": "C1-C2-C3-C4 0°; C2-C3-C4-N5 -69°; N5-C6-N7-H26 -162°; C2-C3-N10-C11 54°; C12-C13-Si14-C15 166°", "relative_energy_kj_per_mol": 6.24}

### CS(=O)(=O)C[C@H](O)c1ccc(F)cc1

{"conformer": "1", "shape": "C1-S2-C5-C6 169°; S2-C5-C6-O7 -73°; C5-C6-O7-H21 55°; C5-C6-C8-C9 -81°; hydrogen bond O7-H···O3 2.00 Å", "relative_energy_kj_per_mol": 0.00}
{"conformer": "2", "shape": "C1-S2-C5-C6 81°; S2-C5-C6-O7 64°; C5-C6-O7-H21 -49°; C5-C6-C8-C9 -65°; hydrogen bond O7-H···O4 1.94 Å", "relative_energy_kj_per_mol": 0.66}
{"conformer": "3", "shape": "C1-S2-C5-C6 -75°; S2-C5-C6-O7 -67°; C5-C6-O7-H21 52°; C5-C6-C8-C9 94°; hydrogen bond O7-H···O4 1.95 Å", "relative_energy_kj_per_mol": 1.07}
{"conformer": "4", "shape": "C1-S2-C5-C6 76°; S2-C5-C6-O7 -71°; C5-C6-O7-H21 180°; C5-C6-C8-C9 -100°", "relative_energy_kj_per_mol": 3.54}

### C[C@H](N[C@H]1OCCC[C@H]1N(C)C)c1ncc([N+](=O)[O-])cc1[N+](=O)[O-]

{"conformer": "1", "shape": "C1-C2-N3-C4 63°; C2-N3-C4-O5 77°; C8-C9-N10-C11 -48°; C1-C2-C13-N14 10°; C15-C16-N17-O18 1°; N3 on C4 axial; N10 on C9 equatorial; hydrogen bond N3-H···N10 2.20 Å", "relative_energy_kj_per_mol": 0.00}
{"conformer": "2", "shape": "C1-C2-N3-C4 -59°; C2-N3-C4-O5 87°; C8-C9-N10-C11 -47°; C1-C2-C13-N14 31°; C15-C16-N17-O18 -180°; N3 on C4 axial; N10 on C9 equatorial; hydrogen bond N3-H···N10 2.29 Å; hydrogen bond N3-H···O24 2.26 Å", "relative_energy_kj_per_mol": 1.85}
{"conformer": "3", "shape": "C1-C2-N3-C4 135°; C2-N3-C4-O5 -51°; C8-C9-N10-C11 -81°; C1-C2-C13-N14 -84°; C15-C16-N17-O18 178°; N3 on C4 equatorial; N10 on C9 axial", "relative_energy_kj_per_mol": 4.25}
{"conformer": "4", "shape": "C1-C2-N3-C4 -67°; C2-N3-C4-O5 60°; C8-C9-N10-C11 46°; C1-C2-C13-N14 0°; C15-C16-N17-O18 180°; N3 on C4 equatorial; N10 on C9 axial", "relative_energy_kj_per_mol": 10.40}
{"conformer": "5", "shape": "C1-C2-N3-C4 110°; C2-N3-C4-O5 67°; C8-C9-N10-C11 -176°; C1-C2-C13-N14 -84°; C15-C16-N17-O18 177°; N3 on C4 axial; N10 on C9 equatorial", "relative_energy_kj_per_mol": 11.45}

### C[C@H](N[C@H]1OCCC[C@@H]1N(C)C)c1ncc([N+](=O)[O-])cc1[N+](=O)[O-]

{"conformer": "1", "shape": "C1-C2-N3-C4 163°; C2-N3-C4-O5 56°; C8-C9-N10-C11 82°; C1-C2-C13-N14 75°; C15-C16-N17-O18 2°", "relative_energy_kj_per_mol": 0.00}
{"conformer": "2", "shape": "C1-C2-N3-C4 117°; C2-N3-C4-O5 67°; C8-C9-N10-C11 77°; C1-C2-C13-N14 -87°; C15-C16-N17-O18 -3°; N3 on C4 axial; N10 on C9 axial", "relative_energy_kj_per_mol": 1.23}
{"conformer": "3", "shape": "C1-C2-N3-C4 72°; C2-N3-C4-O5 70°; C8-C9-N10-C11 -46°; C1-C2-C13-N14 77°; C15-C16-N17-O18 -179°", "relative_energy_kj_per_mol": 6.00}
{"conformer": "4", "shape": "C1-C2-N3-C4 173°; C2-N3-C4-O5 66°; C8-C9-N10-C11 -80°; C1-C2-C13-N14 -89°; C15-C16-N17-O18 1°; hydrogen bond N3-H···O24 2.11 Å", "relative_energy_kj_per_mol": 11.12}
{"conformer": "5", "shape": "C1-C2-N3-C4 50°; C2-N3-C4-O5 48°; C8-C9-N10-C11 170°; C1-C2-C13-N14 -94°; C15-C16-N17-O18 1°", "relative_energy_kj_per_mol": 12.01}

### CS[C@]1(C(F)F)N[C@H](N)CCS1

{"conformer": "1", "shape": "C1-S2-C3-C4 67°; S2-C3-C4-F5 -71°; N7-C8-N9-H19 -176°; S2 on C3 equatorial; C4 on C3 axial; N9 on C8 equatorial", "relative_energy_kj_per_mol": 0.00}
{"conformer": "2", "shape": "C1-S2-C3-C4 49°; S2-C3-C4-F5 172°; N7-C8-N9-H19 -176°; S2 on C3 equatorial; C4 on C3 axial; N9 on C8 equatorial", "relative_energy_kj_per_mol": 4.96}
{"conformer": "3", "shape": "C1-S2-C3-C4 169°; S2-C3-C4-F5 174°; N7-C8-N9-H19 -176°; S2 on C3 equatorial; C4 on C3 axial; N9 on C8 equatorial", "relative_energy_kj_per_mol": 5.27}
{"conformer": "4", "shape": "C1-S2-C3-C4 -73°; S2-C3-C4-F5 -172°; N7-C8-N9-H19 56°", "relative_energy_kj_per_mol": 8.80}
{"conformer": "5", "shape": "C1-S2-C3-C4 -174°; S2-C3-C4-F5 -62°; N7-C8-N9-H19 64°", "relative_energy_kj_per_mol": 16.74}

### CS[C@]1(C(F)F)N[C@@H](N)CCS1

{"conformer": "1", "shape": "C1-S2-C3-C4 -81°; S2-C3-C4-F5 -171°; N7-C8-N9-H19 67°; S2 on C3 axial; C4 on C3 equatorial; N9 on C8 equatorial", "relative_energy_kj_per_mol": 0.00}
{"conformer": "2", "shape": "C1-S2-C3-C4 78°; S2-C3-C4-F5 -60°; N7-C8-N9-H19 -63°; S2 on C3 axial; C4 on C3 equatorial; N9 on C8 equatorial", "relative_energy_kj_per_mol": 0.17}
{"conformer": "3", "shape": "C1-S2-C3-C4 77°; S2-C3-C4-F5 -174°; N7-C8-N9-H19 -63°; S2 on C3 axial; C4 on C3 equatorial; N9 on C8 equatorial", "relative_energy_kj_per_mol": 3.00}
{"conformer": "4", "shape": "C1-S2-C3-C4 69°; S2-C3-C4-F5 -64°; N7-C8-N9-H19 65°", "relative_energy_kj_per_mol": 10.79}
{"conformer": "5", "shape": "C1-S2-C3-C4 75°; S2-C3-C4-F5 -173°; N7-C8-N9-H19 -170°; S2 on C3 axial; C4 on C3 equatorial; N9 on C8 equatorial", "relative_energy_kj_per_mol": 14.52}